# Enthalpies of homolysis (calculated, isolated molecules, 298.15 K, machine-learned potential, ±2 kJ/mol)

## CSC1CC(S(N)(=O)=O)c2ccccc21

| bond | radicals formed | enthalpy of homolysis (kJ/mol) |
| --- | --- | --- |
| C-S | methyl radical, [CH3] + NS(=O)(=O)C1CC([S])c2ccccc21 | 314.0 |
| C-S | C[S] + NS(=O)(=O)C1C[CH]c2ccccc21 | 257.5 |
| C-S | CSC1C[CH]c2ccccc21 + N[S](=O)=O | 266.9 |
| N-S | CSC1CC([S](=O)=O)c2ccccc21 + amino radical, [NH2] | 323.3 |
| C-H | [CH2]SC1CC(S(N)(=O)=O)c2ccccc21 + hydrogen atom, [H] | 392.8 |
| C-H | CS[C]1CC(S(N)(=O)=O)c2ccccc21 + hydrogen atom, [H] | 347.5 |
| C-H | CSC1[CH]C(S(N)(=O)=O)c2ccccc21 + hydrogen atom, [H] | 402.4 |
| C-H | CSC1C[C](S(N)(=O)=O)c2ccccc21 + hydrogen atom, [H] | 370.5 |
| N-H | CSC1CC(S([NH])(=O)=O)c2ccccc21 + hydrogen atom, [H] | 446.0 |
| C-H | CSC1CC(S(N)(=O)=O)c2[c]cccc21 + hydrogen atom, [H] | 474.9 |
| C-H | CSC1CC(S(N)(=O)=O)c2c[c]ccc21 + hydrogen atom, [H] | 473.2 |
| C-H | CSC1CC(S(N)(=O)=O)c2cc[c]cc21 + hydrogen atom, [H] | 471.8 |
| C-H | CSC1CC(S(N)(=O)=O)c2ccc[c]c21 + hydrogen atom, [H] | 476.4 |

## CSC1CC(S)CC1C#N

| bond | radicals formed | enthalpy of homolysis (kJ/mol) |
| --- | --- | --- |
| C-S | methyl radical, [CH3] + N#CC1CC(S)CC1[S] | 316.1 |
| C-S | C[S] + N#CC1[CH]CC(S)C1 | 298.6 |
| C-S | CSC1C[CH]CC1C#N + sulfanyl radical, [SH] | 298.9 |
| C-C | CSC1[CH]CC(S)C1 + [C]#N | 487.8 |
| C-H | [CH2]SC1CC(S)CC1C#N + hydrogen atom, [H] | 396.3 |
| C-H | CS[C]1CC(S)CC1C#N + hydrogen atom, [H] | 381.9 |
| C-H | CSC1[CH]C(S)CC1C#N + hydrogen atom, [H] | 405.0 |
| C-H | CSC1C[C](S)CC1C#N + hydrogen atom, [H] | 382.3 |
| S-H | CSC1CC([S])CC1C#N + hydrogen atom, [H] | 368.7 |
| C-H | CSC1CC(S)[CH]C1C#N + hydrogen atom, [H] | 409.6 |
| C-H | CSC1CC(S)C[C]1C#N + hydrogen atom, [H] | 367.0 |